**Conformers, calculated (gas phase, atoms numbered as in the SMILES, hydrogens last, ±0.4 kJ/mol)**

Cc1cnnc(CNc2nncc(O)c2Cc2nnon2)c1:

conformer: shape, ΔE (kJ/mol)
1: N5-C6-C7-N8 73°; C6-C7-N8-C9 71°; C7-N8-C9-N10 8°; C12-C13-O14-H31 0°; C13-C15-C16-C17 -101°; hydrogen bond N8-H···N18 2.21 Å, 0.00
2: N5-C6-C7-N8 63°; C6-C7-N8-C9 68°; C7-N8-C9-N10 16°; C12-C13-O14-H31 2°; C13-C15-C16-C17 112°, 0.17
3: N5-C6-C7-N8 63°; C6-C7-N8-C9 69°; C7-N8-C9-N10 10°; C12-C13-O14-H31 -157°; C13-C15-C16-C17 -79°; hydrogen bond O14-H···N21 2.21 Å, 2.85
4: N5-C6-C7-N8 64°; C6-C7-N8-C9 66°; C7-N8-C9-N10 17°; C12-C13-O14-H31 1°; C13-C15-C16-C17 113°, 2.87
5: N5-C6-C7-N8 -7°; C6-C7-N8-C9 169°; C7-N8-C9-N10 9°; C12-C13-O14-H31 154°; C13-C15-C16-C17 74°; hydrogen bond N8-H···N5 2.08 Å; hydrogen bond O14-H···N21 2.08 Å, 4.52

O=[N+]([O-])c1cnc(SCF)cc1Br:

1: O1-N2-C4-C5 -141°; N6-C7-S8-C9 7°; C7-S8-C9-F10 81°, 0.00
2: O1-N2-C4-C5 140°; N6-C7-S8-C9 166°; C7-S8-C9-F10 75°, 4.97
3: O1-N2-C4-C5 -36°; N6-C7-S8-C9 0°; C7-S8-C9-F10 179°, 11.24

CO/C(C[C@@H]1CO1)=N/CC(C)C:

1: C1-O2-C3-C4 -177°; O2-C3-C4-C5 91°; C3-C4-C5-C6 150°; C3-N8-C9-C10 113°; N8-C9-C10-C11 63°, 0.00
2: C1-O2-C3-C4 -177°; O2-C3-C4-C5 79°; C3-C4-C5-C6 147°; C3-N8-C9-C10 165°; N8-C9-C10-C11 174°, 0.57
3: C1-O2-C3-C4 -176°; O2-C3-C4-C5 90°; C3-C4-C5-C6 -91°; C3-N8-C9-C10 140°; N8-C9-C10-C11 174°, 1.22
4: C1-O2-C3-C4 -178°; O2-C3-C4-C5 86°; C3-C4-C5-C6 -93°; C3-N8-C9-C10 178°; N8-C9-C10-C11 63°, 2.91
5: C1-O2-C3-C4 -177°; O2-C3-C4-C5 85°; C3-C4-C5-C6 -93°; C3-N8-C9-C10 174°; N8-C9-C10-C11 -62°, 3.59